Tautomers, computed (isolated molecules, 298.15 K, from a machine-learned potential, ±0.02 eV)

tautomer A: tautomer B | ΔH (A to B) (eV) | ΔG (A to B) (eV) | B at equilibrium (%)
CS(=O)(=O)COC(O)=NCN: CS(=O)(=O)COC(=O)NCN | -0.794 | -0.787 | >99
CS(=O)(=O)COC(O)=NC[N+](=O)[O-]: CS(=O)(=O)COC(=O)NC[N+](=O)[O-] | -0.846 | -0.863 | >99
CS(=O)(=O)COC(=O)NC=[N+]([O-])O: CS(=O)(=O)COC(=O)NC[N+](=O)[O-] | -0.523 | -0.500 | >99
CS(=O)(=O)COC(O)=NC=[N+]([O-])O: CS(=O)(=O)COC(=O)NC[N+](=O)[O-] | -1.055 | -1.079 | >99
CS(=O)(=O)COC(O)=NCc1ccccc1: CS(=O)(=O)COC(=O)NCc1ccccc1 | -0.838 | -0.841 | >99